**Enthalpies of homolysis (computed, gas phase, 298.15 K, ±1.9 kJ/mol)**

**N#CC(N)CC(=O)O**

{"bond": "O-H", "radicals_formed": "N#CC(N)CC([O])=O + [H]", "enthalpy_of_homolysis_kj_per_mol": 468.4}
{"bond": "C-C", "radicals_formed": "[C]#N + N[CH]CC(=O)O", "enthalpy_of_homolysis_kj_per_mol": 462.4}
{"bond": "C-O", "radicals_formed": "N#CC(N)C[C]=O + [OH]", "enthalpy_of_homolysis_kj_per_mol": 462.4}
{"bond": "N-H", "radicals_formed": "N#CC([NH])CC(=O)O + [H]", "enthalpy_of_homolysis_kj_per_mol": 433.1}
{"bond": "C-H", "radicals_formed": "N#CC(N)[CH]C(=O)O + [H]", "enthalpy_of_homolysis_kj_per_mol": 411.9}
{"bond": "C-C", "radicals_formed": "[CH2]C(N)C#N + O=[C]O", "enthalpy_of_homolysis_kj_per_mol": 393.0}
{"bond": "C-H", "radicals_formed": "N#C[C](N)CC(=O)O + [H]", "enthalpy_of_homolysis_kj_per_mol": 344.4}
{"bond": "C-N", "radicals_formed": "N#C[CH]CC(=O)O + [NH2]", "enthalpy_of_homolysis_kj_per_mol": 329.2}
{"bond": "C-C", "radicals_formed": "N#C[CH]N + [CH2]C(=O)O", "enthalpy_of_homolysis_kj_per_mol": 293.6}

**N#CC(N)CCCl**

{"bond": "C-C", "radicals_formed": "[C]#N + N[CH]CCCl", "enthalpy_of_homolysis_kj_per_mol": 468.5}
{"bond": "N-H", "radicals_formed": "N#CC([NH])CCCl + [H]", "enthalpy_of_homolysis_kj_per_mol": 429.1}
{"bond": "C-H", "radicals_formed": "N#CC(N)[CH]CCl + [H]", "enthalpy_of_homolysis_kj_per_mol": 420.4}
{"bond": "C-H", "radicals_formed": "N#CC(N)C[CH]Cl + [H]", "enthalpy_of_homolysis_kj_per_mol": 410.6}
{"bond": "C-C", "radicals_formed": "[CH2]C(N)C#N + [CH2]Cl", "enthalpy_of_homolysis_kj_per_mol": 378.4}
{"bond": "C-Cl", "radicals_formed": "[CH2]CC(N)C#N + [Cl]", "enthalpy_of_homolysis_kj_per_mol": 354.7}
{"bond": "C-H", "radicals_formed": "N#C[C](N)CCCl + [H]", "enthalpy_of_homolysis_kj_per_mol": 347.2}
{"bond": "C-N", "radicals_formed": "N#C[CH]CCCl + [NH2]", "enthalpy_of_homolysis_kj_per_mol": 330.3}
{"bond": "C-C", "radicals_formed": "N#C[CH]N + [CH2]CCl", "enthalpy_of_homolysis_kj_per_mol": 310.3}

**N#CC(N)CCN**

{"bond": "C-C", "radicals_formed": "[C]#N + N[CH]CCN", "enthalpy_of_homolysis_kj_per_mol": 477.1}
{"bond": "N-H", "radicals_formed": "N#CC([NH])CCN + [H]", "enthalpy_of_homolysis_kj_per_mol": 428.5}
{"bond": "C-H", "radicals_formed": "N#CC(N)[CH]CN + [H]", "enthalpy_of_homolysis_kj_per_mol": 427.2}
{"bond": "N-H", "radicals_formed": "N#CC(N)CC[NH] + [H]", "enthalpy_of_homolysis_kj_per_mol": 419.0}
{"bond": "C-H", "radicals_formed": "N#CC(N)C[CH]N + [H]", "enthalpy_of_homolysis_kj_per_mol": 383.5}
{"bond": "C-N", "radicals_formed": "[CH2]CC(N)C#N + [NH2]", "enthalpy_of_homolysis_kj_per_mol": 363.1}
{"bond": "C-C", "radicals_formed": "[CH2]C(N)C#N + [CH2]N", "enthalpy_of_homolysis_kj_per_mol": 357.1}
{"bond": "C-H", "radicals_formed": "N#C[C](N)CCN + [H]", "enthalpy_of_homolysis_kj_per_mol": 340.2}
{"bond": "C-N", "radicals_formed": "N#C[CH]CCN + [NH2]", "enthalpy_of_homolysis_kj_per_mol": 332.9}
{"bond": "C-C", "radicals_formed": "N#C[CH]N + [CH2]CN", "enthalpy_of_homolysis_kj_per_mol": 317.9}

**N#CC(O)CC1CC1**

{"bond": "C-C", "radicals_formed": "[C]#N + O[CH]CC1CC1", "enthalpy_of_homolysis_kj_per_mol": 476.2}
{"bond": "C-H", "radicals_formed": "N#CC(O)CC1[CH]C1 + [H]", "enthalpy_of_homolysis_kj_per_mol": 456.5}
{"bond": "O-H", "radicals_formed": "N#CC([O])CC1CC1 + [H]", "enthalpy_of_homolysis_kj_per_mol": 451.4}
{"bond": "C-H", "radicals_formed": "N#CC(O)C[C]1CC1 + [H]", "enthalpy_of_homolysis_kj_per_mol": 447.9}
{"bond": "C-C", "radicals_formed": "[CH2]C(O)C#N + [CH]1CC1", "enthalpy_of_homolysis_kj_per_mol": 424.0}
{"bond": "C-H", "radicals_formed": "N#CC(O)[CH]C1CC1 + [H]", "enthalpy_of_homolysis_kj_per_mol": 412.6}
{"bond": "C-H", "radicals_formed": "N#C[C](O)CC1CC1 + [H]", "enthalpy_of_homolysis_kj_per_mol": 360.6}
{"bond": "C-O", "radicals_formed": "N#C[CH]CC1CC1 + [OH]", "enthalpy_of_homolysis_kj_per_mol": 357.6}
{"bond": "C-C", "radicals_formed": "N#C[CH]O + [CH2]C1CC1", "enthalpy_of_homolysis_kj_per_mol": 320.4}

**N#CC(O)CC1CO1**

{"bond": "C-C", "radicals_formed": "[C]#N + O[CH]CC1CO1", "enthalpy_of_homolysis_kj_per_mol": 466.9}
{"bond": "O-H", "radicals_formed": "N#CC([O])CC1CO1 + [H]", "enthalpy_of_homolysis_kj_per_mol": 456.7}
{"bond": "C-H", "radicals_formed": "N#CC(O)CC1[CH]O1 + [H]", "enthalpy_of_homolysis_kj_per_mol": 437.6}
{"bond": "C-H", "radicals_formed": "N#CC(O)C[C]1CO1 + [H]", "enthalpy_of_homolysis_kj_per_mol": 429.5}
{"bond": "C-C", "radicals_formed": "[CH2]C(O)C#N + [CH]1CO1", "enthalpy_of_homolysis_kj_per_mol": 415.5}
{"bond": "C-H", "radicals_formed": "N#CC(O)[CH]C1CO1 + [H]", "enthalpy_of_homolysis_kj_per_mol": 413.6}
{"bond": "C-O", "radicals_formed": "N#C[CH]CC1CO1 + [OH]", "enthalpy_of_homolysis_kj_per_mol": 361.8}
{"bond": "C-H", "radicals_formed": "N#C[C](O)CC1CO1 + [H]", "enthalpy_of_homolysis_kj_per_mol": 354.7}
{"bond": "C-C", "radicals_formed": "N#C[CH]O + [CH2]C1CO1", "enthalpy_of_homolysis_kj_per_mol": 324.4}

**N#CC(O)C[N+](=O)[O-]**

{"bond": "O-H", "radicals_formed": "N#CC([O])C[N+](=O)[O-] + [H]", "enthalpy_of_homolysis_kj_per_mol": 463.0}
{"bond": "C-C", "radicals_formed": "[C]#N + O=[N+]([O-])C[CH]O", "enthalpy_of_homolysis_kj_per_mol": 453.9}
{"bond": "C-H", "radicals_formed": "N#CC(O)[CH][N+](=O)[O-] + [H]", "enthalpy_of_homolysis_kj_per_mol": 420.8}
{"bond": "C-O", "radicals_formed": "N#C[CH]C[N+](=O)[O-] + [OH]", "enthalpy_of_homolysis_kj_per_mol": 360.8}
{"bond": "C-H", "radicals_formed": "N#C[C](O)C[N+](=O)[O-] + [H]", "enthalpy_of_homolysis_kj_per_mol": 359.7}
{"bond": "C-C", "radicals_formed": "N#C[CH]O + [CH2][N+](=O)[O-]", "enthalpy_of_homolysis_kj_per_mol": 317.8}
{"bond": "C-N", "radicals_formed": "[CH2]C(O)C#N + O=[N+][O-]", "enthalpy_of_homolysis_kj_per_mol": 251.8}